Conformers (computed, isolated molecules, atoms numbered as in the SMILES, hydrogens last, machine-learned potential, ±0.1 kcal/mol):

C=C[C@H](O/C=C/S)c1ccc(OC)cc1

conformer	shape	ΔE (kcal/mol)
1	C1-C2-C3-O4 -124°; C2-C3-O4-C5 166°; C3-O4-C5-C6 2°; C5-C6-S7-H22 -115°; C2-C3-C8-C9 -90°	0.00
2	C1-C2-C3-O4 131°; C2-C3-O4-C5 163°; C3-O4-C5-C6 4°; C5-C6-S7-H22 6°; C2-C3-C8-C9 -94°	1.75
3	C1-C2-C3-O4 132°; C2-C3-O4-C5 168°; C3-O4-C5-C6 -166°; C5-C6-S7-H22 0°; C2-C3-C8-C9 -98°	2.76

C=C[C@H](O/C=C\S)c1ccc(OC)cc1

conformer	shape	ΔE (kcal/mol)
1	C1-C2-C3-O4 131°; C2-C3-O4-C5 169°; C3-O4-C5-C6 160°; C5-C6-S7-H22 3°; C2-C3-C8-C9 -95°	0.00
2	C1-C2-C3-O4 0°; C2-C3-O4-C5 173°; C3-O4-C5-C6 173°; C5-C6-S7-H22 1°; C2-C3-C8-C9 73°	0.47
3	C1-C2-C3-O4 6°; C2-C3-O4-C5 76°; C3-O4-C5-C6 -160°; C5-C6-S7-H22 -4°; C2-C3-C8-C9 -136°	0.49
4	C1-C2-C3-O4 -122°; C2-C3-O4-C5 175°; C3-O4-C5-C6 -168°; C5-C6-S7-H22 4°; C2-C3-C8-C9 -99°	0.61
5	C1-C2-C3-O4 -123°; C2-C3-O4-C5 66°; C3-O4-C5-C6 163°; C5-C6-S7-H22 -2°; C2-C3-C8-C9 -99°	0.76

COC(=O)CN(C=O)CC(F)F

conformer	shape	ΔE (kcal/mol)
1	C1-O2-C3-O4 0°; O2-C3-C5-N6 -174°; C3-C5-N6-C7 78°; C5-N6-C7-O8 3°; C5-N6-C9-C10 63°	0.00
2	C1-O2-C3-O4 0°; O2-C3-C5-N6 -179°; C3-C5-N6-C7 -108°; C5-N6-C7-O8 -179°; C5-N6-C9-C10 96°	0.04
3	C1-O2-C3-O4 0°; O2-C3-C5-N6 -163°; C3-C5-N6-C7 -77°; C5-N6-C7-O8 170°; C5-N6-C9-C10 -69°	0.21
4	C1-O2-C3-O4 1°; O2-C3-C5-N6 175°; C3-C5-N6-C7 -84°; C5-N6-C7-O8 -9°; C5-N6-C9-C10 84°	0.43
5	C1-O2-C3-O4 -3°; O2-C3-C5-N6 -25°; C3-C5-N6-C7 83°; C5-N6-C7-O8 -171°; C5-N6-C9-C10 79°	1.16

CC(=O)C(=O)/C=C/[C@H](O)[S@](C)=O

conformer	shape	ΔE (kcal/mol)
1	C1-C2-C4-O5 -4°; C2-C4-C6-C7 179°; C6-C7-C8-O9 4°; C7-C8-O9-H19 -86°; C7-C8-S10-C11 -161°; hydrogen bond O9-H···O12 1.94 Å	0.00
2	C1-C2-C4-O5 24°; C2-C4-C6-C7 4°; C6-C7-C8-O9 3°; C7-C8-O9-H19 -87°; C7-C8-S10-C11 -161°; hydrogen bond O9-H···O12 1.93 Å	0.96
3	C1-C2-C4-O5 -5°; C2-C4-C6-C7 -179°; C6-C7-C8-O9 -142°; C7-C8-O9-H19 -159°; C7-C8-S10-C11 -87°; hydrogen bond O9-H···O12 2.07 Å	1.04
4	C1-C2-C4-O5 -2°; C2-C4-C6-C7 -179°; C6-C7-C8-O9 -130°; C7-C8-O9-H19 -86°; C7-C8-S10-C11 -164°; hydrogen bond O9-H···O12 1.94 Å	1.04
5	C1-C2-C4-O5 -1°; C2-C4-C6-C7 178°; C6-C7-C8-O9 7°; C7-C8-O9-H19 -165°; C7-C8-S10-C11 -81°; hydrogen bond O9-H···O12 2.15 Å	1.22